Bond strengths of CP(C)C1COC(=O)C1, computed (isolated molecules, 298.15 K, ±0.02 eV)

bond,radicals formed,bond dissociation enthalpy (eV)
C-P,C[P]C + O=C1C[CH]CO1,3.084
C-P,[CH3] (methyl radical) + C[P]C1COC(=O)C1,3.258
C-H,CP(C)[C]1COC(=O)C1 + [H] (hydrogen atom),4.065
C-H,CP(C)C1[CH]C(=O)OC1 + [H] (hydrogen atom),4.088
C-H,CP(C)C1[CH]OC(=O)C1 + [H] (hydrogen atom),4.178
C-H,[CH2]P(C)C1COC(=O)C1 + [H] (hydrogen atom),4.250